Tautomers, calculated (gas phase, 298.15 K, ±2 kJ/mol)

tautomer A: tautomer B, ΔH (A to B) (kJ/mol), ΔG (A to B) (kJ/mol)
CC(O)=C1CCCCO1: CC(=O)C1CCCCO1, -33.7, -34.7
C=C(O)C1CCCCO1: CC(=O)C1CCCCO1, -45.2, -47.5
CC(O)=NC1CCCC(Br)O1: CC(=O)NC1CCCC(Br)O1, -41.4, -46.3
C=C(O)NC1CCCC(Br)O1: CC(=O)NC1CCCC(Br)O1, -106.4, -110.0
C=C(O)NC1CCCC(C)O1: CC(=O)NC1CCCC(C)O1, -99.2, -106.1
CC(O)=NC1CCCC(C)O1: CC(=O)NC1CCCC(C)O1, -40.0, -46.3